## Electron affinities of radicals, calculated (isolated molecules, 298.15 K, from a machine-learned potential, ±0.5 kcal/mol)

radical: anion, electron affinity (kcal/mol)
[CH2]C(=O)OC(CC1CCC1)B(O)O: [CH2-]C(=O)OC(CC1CCC1)B(O)O, 53.8
CC(=O)OC(CC1CCC1)B([O])O: CC(=O)OC(CC1CCC1)B([O-])O, 77.6
[CH2]C(=O)OC(CC1CCC1)C(C)(C)C: [CH2-]C(=O)OC(CC1CCC1)C(C)(C)C, 44.3
[CH2]C(=O)OC(CC1CCC1)C1CC1: [CH2-]C(=O)OC(CC1CCC1)C1CC1, 42.8
[CH2]C(=O)OC(CC=O)C(C)(C)C: [CH2-]C(=O)OC(CC=O)C(C)(C)C, 49.0
CC(=O)OC([CH]C=O)C(C)(C)C: CC(=O)OC([CH-]C=O)C(C)(C)C, 55.0
[CH2]C(=O)OC(CCF)C(F)F: [CH2-]C(=O)OC(CCF)C(F)F, 54.7
[CH2]C(=O)OC(CCN)N(C)C: [CH2-]C(=O)OC(CCN)N(C)C, 45.5
CC(=O)OC(CC[NH])N(C)C: CC(=O)OC(CC[NH-])N(C)C, 27.4
[CH2]C(=O)OC(CCO)C(F)F: [CH2-]C(=O)OC(CCO)C(F)F, 55.9
CC(=O)OC(CC[O])C(F)F: CC(=O)OC(CC[O-])C(F)F, 55.5